## Conformers of O=C(O)NC1CC1, computed (gas phase, atoms numbered as in the SMILES, hydrogens last, ±0.004 eV)

| conformer | shape | relative energy (eV) |
| --- | --- | --- |
| 1 | O1-C2-O3-H8 0°; O1-C2-N4-C5 8°; C2-N4-C5-C6 -142° | 0.000 |
| 2 | O1-C2-O3-H8 0°; O1-C2-N4-C5 -171°; C2-N4-C5-C6 -76° | 0.037 |
| 3 | O1-C2-O3-H8 0°; O1-C2-N4-C5 0°; C2-N4-C5-C6 143° | 0.089 |
| 4 | O1-C2-O3-H8 0°; O1-C2-N4-C5 1°; C2-N4-C5-C6 -37° | 0.109 |
| 5 | O1-C2-O3-H8 0°; O1-C2-N4-C5 179°; C2-N4-C5-C6 39° | 0.209 |